# Torsional energies, calculated (gas phase, the rest relaxed at each angle, atoms numbered as in the SMILES, hydrogens last, machine-learned potential, ±0.1 kcal/mol)

## C[S@@](=O)c1ccc(Cl)s1

| C1-S2-C4-C5 angle (degrees) | energy (kcal/mol) |
| --- | --- |
| -165 | 1.9 |
| -150 | 1.2 |
| -135 | 0.4 |
| -120 | 0.1 |
| -105 | 0.1 |
| -90 | 0.5 |
| -75 | 1.1 |
| -60 | 1.6 |
| -45 | 2.1 |
| -30 | 2.4 |
| -15 | 2.6 |
| 0 | 2.6 |
| 15 | 2.4 |
| 30 | 2.1 |
| 45 | 1.5 |
| 60 | 0.9 |
| 75 | 0.4 |
| 90 | 0.1 |
| 105 | 0.0 |
| 120 | 0.1 |
| 135 | 0.3 |
| 150 | 0.7 |
| 165 | 1.3 |
| 180 | 2.0 |

## C#CCC=C

| C2-C3-C4-C5 angle (degrees) | energy (kcal/mol) |
| --- | --- |
| -165 | 2.0 |
| -150 | 1.3 |
| -135 | 0.7 |
| -120 | 0.6 |
| -105 | 1.0 |
| -90 | 1.8 |
| -75 | 2.6 |
| -60 | 2.9 |
| -45 | 2.2 |
| -30 | 1.2 |
| -15 | 0.3 |
| 0 | 0.0 |
| 15 | 0.3 |
| 30 | 1.2 |
| 45 | 2.2 |
| 60 | 2.9 |
| 75 | 2.6 |
| 90 | 1.8 |
| 105 | 1.0 |
| 120 | 0.6 |
| 135 | 0.7 |
| 150 | 1.3 |
| 165 | 2.0 |
| 180 | 2.3 |

## ClCCc1ccncc1

| Cl1-C2-C3-C4 angle (degrees) | energy (kcal/mol) |
| --- | --- |
| -165 | 0.5 |
| -150 | 1.9 |
| -135 | 3.3 |
| -120 | 3.8 |
| -105 | 3.2 |
| -90 | 1.7 |
| -75 | 0.5 |
| -60 | 0.4 |
| -45 | 1.5 |
| -30 | 3.4 |
| -15 | 5.3 |
| 0 | 6.0 |
| 15 | 5.3 |
| 30 | 3.4 |
| 45 | 1.5 |
| 60 | 0.4 |
| 75 | 0.5 |
| 90 | 1.7 |
| 105 | 3.2 |
| 120 | 3.8 |
| 135 | 3.3 |
| 150 | 1.9 |
| 165 | 0.5 |
| 180 | 0.0 |

## FC(F)(F)c1ccc([C@@H]2CC[C@@H]([SiH3])C2)cc1

| F1-C2-C5-C6 angle (degrees) | energy (kcal/mol) |
| --- | --- |
| -165 | 0.0 |
| -150 | 0.0 |
| -135 | 0.0 |
| -120 | 0.0 |
| -105 | 0.0 |
| -90 | 0.0 |
| -75 | 0.1 |
| -60 | 0.1 |
| -45 | 0.0 |
| -30 | 0.0 |
| -15 | 0.0 |
| 0 | 0.0 |
| 15 | 0.0 |
| 30 | 0.0 |
| 45 | 0.1 |
| 60 | 0.1 |
| 75 | 0.0 |
| 90 | 0.0 |
| 105 | 0.0 |
| 120 | 0.0 |
| 135 | 0.0 |
| 150 | 0.0 |
| 165 | 0.1 |
| 180 | 0.1 |